# Molecules heated until they break, 1.5 ps at each temperature, computed

SMILES,first breaks at (K),bonds broken,pieces
BrOO[SiH]1O[Si](OOBr)(OOBr)O[Si](OOBr)(OOBr)O1,2500,"Br–O, 2 O–O, O–Si and Si–H","Si3HBr2O9, 2 BrO, O2 and Br"
NS[PH]1=N[PH](SN)=NP(SN)(SN)=N1,2500,N–S,P3H8N6S4 and H2N
O=C(NOPc1ccccc1)N(C(=O)NOPc1ccccc1)C(=O)NOPc1ccccc1,1800,N–O,C15H15N4O5P2 and C6H6OP
NC(=O)c1c(C(N)=O)c(C(N)=O)c(C(N)=O)c(C(N)=O)c1C(N)=O,4000,"3 C~C, 2 C–C, C–N and 3 N–H","C6H6N3O3, C5H3NO2, CHNO and H2N"
BC(C)(C)/N=N/OC1CC(OC23CC4CC(CC(C4)C2)C3)C1OOC(C)(C)NCl,1800,"B–H, C–N and N–O",C20H35BClNO4 and N2 (nitrogen)
CC(C)(OP)Pc1cc2ccc3c(PC(C)(C)OP)cc(PC(C)(C)OP)c4ccc(c1PC(C)(C)OP)c2c34,2500,P–H,C28H41O4P8 and H
C=CC(F)(F)NNC=C[Si]1(C=C)O[SiH](C(C)(C)N)O[SiH](C(F)(F)[N+](=O)[O-])O1,3200,"C–C, C–Si, N–H and N–N","C5H9F2N2O5Si3, C3H7N, C2H3 and CHF2N"
[SiH3]N=NC1CC12CC2POO[SiH3],1800,O–O and Si–H,"C5H10N2OPSi, SiH2O and H"
NONNC1COC(NNON)COC(NNON)CO1,1800,3 N–O,C6H15N6O3 and 3 H2NO
O=C(ONNC(F)(F)F)[SiH]1O[SiH](C(=O)ONNC(F)(F)F)O[Si](C(=O)ONNC(F)(F)F)(C(=O)ONNC(F)(F)F)O1,1800,N–H and N–O,C7H9F9N6O11Si3 and CHF3N2
O=C(CCCC(=O)NSC(=O)O)NSC(=O)O,4000,"C–C, 3 C–H, C–O, C–S and 2 N–S","C4H4NO, CHO2S, CHNO, HSO, CO and 3 H"
CC(C)(C#CC12CC3CC(O)(C1)CC(OOSc1ccccc1)(C3)C2)N=[N+]=[N-],1000,O–O,C15H20N3O2 and C6H5OS
C=C[PH]1=NP(C=C)(C=C)=NP(C=C)(C=C)=N1,4000,C–H and C–P,"C8H12N3P3, C2H3 and H"
O=C[SiH2]c1ccc(-c2ccc(CO)cc2)cc1,4000,C–Si and Si–H,C13H12OSi and CH2O
O=S(=O)(C[SiH3])[SiH2][SiH2][SiH2]C(F)(F)F,3200,C–F and C–Si,CH11FO2SSi4 and CF2
c1ccc(C23C4C5C2C2(c6ccccc6)C5(c5ccccc5)C4(c4ccccc4)C32c2ccccc2)cc1,4000,6 C–C and 2 C–H,"C32H23, C6H4 and H"
C=CBC12CC(C(F)(F)/C=C/[N+](=O)[O-])(C1)C2,none up to 4000,none,C10H12BF2NO2
BNNC(=O)c1ccc(S(=O)(=O)C(=O)N/N=N/C(=O)C=O)cc1,2500,"C–C, C–H, C–N, 2 C–S and N–N","C7H8BN2O, CHNO, SO2 (sulfur dioxide), N2, 2 CO (carbon monoxide) and H"
NC(=O)C=Cc1cc2ccc(C=CC(N)=O)c(C=CC(N)=O)c2cc1C=CC(N)=O,none up to 4000,none,C22H20N4O4
NC12CC(c3c(C(F)(F)F)cc4ccc5cccc6ccc3c4c56)(C1)C2,4000,3 C–C,C21H16N and CF3

---

| SMILES | first breaks at (K) | bonds broken | pieces |
| --- | --- | --- | --- |
| CC(C)(O)C=Cc1c(O)c(SF)c(C#CBC(=O)OC(F)(F)F)c(S)c1SSC=O | 2500 | B–C and C–O | C15H13BF4O4S4 and CO (carbon monoxide) |
| B[SiH2]N=Nc1c(Br)csc1C(C)(C)PO | 2500 | C–C and Si–H | C6H10BBrN2OPSSi and CH3 |
| COOc1ccc(C(C)(C)C=O)s1 | 1000 | O–O | C8H9O2S and CH3O |
| CNC(=O)[SiH](C(=O)NC)[Si](C(=O)NC)(C(=O)NC)C(=O)NC | 3200 | 2 C–N and 3 C–Si | C5H13N3O2Si2, C2H4NO, CH4N and 2 CO (carbon monoxide) |
| O=C(CS)C1COC(C2CC2)COC(OPC23CC(C2)C3)CO1 | 3200 | 5 C–C and 4 C–O | C6H9O2P, C5H8, C2H3O, CH3S, CH2O and CO |
| N#CC#CC1CC12CC2c1ccc(SSSSN)cc1 | 3200 | N–H and S–S | C14H10NS, HNS3 and H |
| O=C(O)N(NP)c1ccc(O[SiH3])cc1 | 4000 | C–N, N–H, N–P and O–H | C7H8N2O3Si, H2P and H |
| [SiH3]C=Cc1cc2ccc3ccc(C=C[SiH3])c4ccc(c1C=C[SiH3])c2c34 | 4000 | C–C, C–H, C–Si and 3 Si–H | C20H17Si2, C2H4Si and H |
| BC12CC(B)(C1)C2 | 2500 | B–C, 3 B–H, 2 C–C and C–H | C5H6B, BH3 and H |
| CC(C)(C12CC(P)(C1)C2)S(=O)(=O)C(=O)O/C=C/C1CC1 | 3200 | 2 C–C, C–O, C–P and 2 C–S | C8H12, C5H7O, H2P, SO2 (sulfur dioxide) and CO |
| N#COO[SiH2]C12C3C4C1C1(C(=O)OC(F)(F)c5ccccc5)C2C3(BP)C41Nc1ccc(-c2ccccc2)cc1 | 1800 | 2 C–C, O–O and Si–H | C28H23BF2NO3PSi and CHNO |
| CC(C)(C)/N=N/Pc1ccc(C(=O)ON)cc1NNC=O | 2500 | C–N and N–P | C8H9N3O3P, C4H9 and N2 (nitrogen) |

---

SMILES	first breaks at (K)	bonds broken	pieces
O=C(O)Cc1cc(C2CC2)cs1	none up to 4000	none	C9H10O2S
PC1CC(P)C1P	4000	2 C–C, C–H, 2 C–P and 2 P–H	C3H4, CHP, 2 H2P and H2 (hydrogen)
C(=C\c1ccc(C2CCCC(c3ccc(/C=C/CC4CC4)cc3)C2)cc1)/CC1CC1	none up to 4000	none	C30H36
BrC12CC3(Br)CC(Br)(C1)CC(Br)(C2)C3	none up to 4000	none	C10H12Br4
CC(C)(C)C12CC(NC(=O)Nc3csc(C45CC(Br)(C4)C5)c3)(C1)C2	3200	C–C and C–H	C18H23BrN2OS and CH2
O=C(O)OC(=O)C=CC1COC(OOc2ccccc2)COC(N=NC/C=C/P)CO1	1800	C–C and O–O	C13H18N2O8P and C6H5O
ONc1ccc2c(c1)C1c3cc(NO)ccc3C2(NO)c2cc(NO)ccc21	2500	N–O	C20H17N4O3 and HO
[SiH3]c1c([SiH3])c([SiH3])c2c([SiH3])c([SiH3])c([SiH3])c([SiH3])c2c1[SiH3]	3200	C–Si and 2 Si–H	C10H21Si7, HSi and H2
PN=N[SiH]1O[SiH2]O[Si](N=NP)(N=NP)O1	1800	3 N–P and 3 N–Si	Si3H3O3, 3 H2P and 3 N2
[N-]=[N+]=Nc1ccc([SiH2]C23CC4CC(CC(C4)C2)C3)cc1	2500	N=N	C16H21NSi and N2
O=C(NBr)N(C(=O)NBr)C(=O)NBr	3200	C–N and N–H	C2H3Br2N3O2 and CBrNO
N#C[SiH2]OOC12CC(NC34CC(OO[SiH2]C#N)(C3)C4)(C1)C2	2500	5 C–C, 2 O–O and Si–H	C8H11NO, CH2NOSi, CHNOSi, C2H2O and H
FB[PH]1=N[PH](OOOO/C=C/S)=N[PH2]=N1	1000	B–P and 2 O–O	BP3H5N3OF, C2H3OS and O2
[N-]=[N+]=NC12CC([SiH2]C#CC3COC(C#C[SiH2]C45CC(N=[N+]=[N-])(C4)C5)COC(C#C[SiH2]C45CC(N=[N+]=[N-])(C4)C5)CO3)(C1)C2	2500	6 C–C, C–O, C–Si and 2 N=N	C26H31N5O2Si3, CH2O and 2 N2
OC12C3C4C1C1(O)C2C3C41O	3200	4 C–C	C4H4O2 and C4H4O
CC(C)(C)c1ccc(Pc2ccc(C3CCCC(c4ccc(Pc5ccc(C(C)(C)C)cc5)cc4)C3)cc2)cc1	4000	C–H and C–P	C28H31P, C10H14P and H
C1CCC(C23CC4(C5CCCCC5)CC(C5CCCCC5)(C2)CC(C2CCCCC2)(C3)C4)CC1	3200	5 C–C and C–H	C26H41, C6H11 and C2H4 (ethylene)
CNC(=O)CC(=O)NC	4000	C–C, C–H, C–N and N–H	C3H6NO, CH3N, CO (carbon monoxide) and H
C[PH]1=N[PH](C)=N[PH](C)=N1	4000	C–P and P–H	C2H8N3P3, CH3 and H
C=C[Si](C=C)(C=C)C=C	4000	C–H and 2 C–Si	C4H6Si, C2H3, C2H2 and H

---

| SMILES | first breaks at (K) | bonds broken | pieces |
| --- | --- | --- | --- |
| C=CC1CC12CC2S/N=N/BC1CCCCC1 | 1000 | B–N and N–S | C13H21BS and N2 |
| N#CC1COC(O)COC(C=C[SiH2]Br)CO1 | 4000 | C–C, C–H and 4 C–O | C3H5BrOSi, C3H3N, C2H2O, CH2O, HO and H |
| c1ccc(-c2ccc3c(-c4ccccc4)c(-c4ccccc4)cc(-c4ccccc4)c3c2)cc1 | none up to 4000 | none | C34H24 |
| O=[N+]([O-])C(F)(F)C#Cc1ccc(P2(BC3CCCCC3)=N[PH2]=N[PH2]=N2)cc1 | 3200 | B–H, B–P, C–C, C–N, N=P and P–H | C15H20BF2N3P3 and NO2 |